# Bonds broken and formed, calculated (isolated molecules, 298.15 K, bond dissociation enthalpies in kJ/mol, machine-learned potential, ±2 kJ/mol)

Oc1ccc(-c2ccccc2)nc1 + methane (C) → toluene (Cc1ccccc1) + 3-hydroxypyridine (Oc1cccnc1): ΔH 32 kJ/mol
  broken: C-C in Oc1ccc(-c2ccccc2)nc1 479, C-H in methane (C) 438
  formed: C-C in toluene (Cc1ccccc1) 431, C-H in 3-hydroxypyridine (Oc1cccnc1) 454

NCOC(=O)c1cccc(S)c1 + chloromethane (CCl) → CSc1cccc(C(=O)OCN)c1 + hydrogen chloride (Cl): ΔH -28 kJ/mol
  broken: S-H in NCOC(=O)c1cccc(S)c1 338, C-Cl in chloromethane (CCl) 350
  formed: S-C in CSc1cccc(C(=O)OCN)c1 285, H-Cl in hydrogen chloride (Cl) 431

CC(C)(C)CNC(=O)CBr + chlorine (ClCl) → CC(C)(C)Cl + O=C(CBr)NCCl: ΔH -96 kJ/mol
  broken: C-C in CC(C)(C)CNC(=O)CBr 343, Cl-Cl in chlorine (ClCl) 242
  formed: C-Cl in CC(C)(C)Cl 357, C-Cl in O=C(CBr)NCCl 324

CSc1cocc1C + hydrogen chloride (Cl) → CSc1cocc1CCl + hydrogen ([H][H]): ΔH 69 kJ/mol
  broken: C-H in CSc1cocc1C 377, Cl-H in hydrogen chloride (Cl) 431
  formed: C-Cl in CSc1cocc1CCl 304, H-H in hydrogen ([H][H]) 435

N#Cc1cnc(C=O)nc1 + ammonia (N) → N#Cc1cnc(C(N)=O)nc1 + hydrogen ([H][H]): ΔH -31 kJ/mol
  broken: C-H in N#Cc1cnc(C=O)nc1 381, N-H in ammonia (N) 449
  formed: C-N in N#Cc1cnc(C(N)=O)nc1 426, H-H in hydrogen ([H][H]) 435